**Heats of reaction, computed (gas phase, 298.15 K, from a machine-learned potential, ±0.6 kcal/mol)**

reaction                                       type                             reaction enthalpy (kcal/mol)  Gibbs energy of reaction (kcal/mol)
CC(C)(C)C1CCN(N)C1 + C → CC + CC(C)C1CCN(N)C1  exchange of groups with methane  4.0                           2.4
CC(C)(C)C1CCN(N)C1 + C → CC(C)C + CC1CCN(N)C1  exchange of groups with methane  4.0                           1.5